Conformers (calculated, gas phase, atoms numbered as in the SMILES, hydrogens last, from a machine-learned potential, ±0.4 kJ/mol)

O=C(OCO)[C@@]1(C#Cc2ccccc2)C[C@@H]2C[C@@H](CO)C[C@@H]2CN1:

conformer: shape | relative energy (kJ/mol)
1: O1-C2-O3-C4 -3°; C2-O3-C4-O5 69°; O3-C4-O5-H27 -75°; O1-C2-C6-C7 97°; C17-C18-C19-O20 -63°; C2 on C6 axial; C7 on C6 equatorial; C17 on C16 equatorial; C21 on C22 axial; hydrogen bond O5-H···O1 2.22 Å | 0.0
2: O1-C2-O3-C4 -1°; C2-O3-C4-O5 68°; O3-C4-O5-H27 -74°; O1-C2-C6-C7 -104°; C17-C18-C19-O20 57°; C2 on C6 equatorial; C7 on C6 axial; C17 on C16 axial; C21 on C22 equatorial; hydrogen bond O5-H···O1 2.23 Å | 3.4
3: O1-C2-O3-C4 -1°; C2-O3-C4-O5 -67°; O3-C4-O5-H27 74°; O1-C2-C6-C7 94°; C17-C18-C19-O20 -63°; C2 on C6 equatorial; C7 on C6 axial; C17 on C16 axial; C21 on C22 equatorial; hydrogen bond O5-H···O1 2.22 Å | 4.0
4: O1-C2-O3-C4 -3°; C2-O3-C4-O5 68°; O3-C4-O5-H27 -74°; O1-C2-C6-C7 114°; C17-C18-C19-O20 -57°; C2 on C6 axial; C7 on C6 equatorial; C17 on C16 equatorial; C21 on C22 axial; hydrogen bond O5-H···O1 2.21 Å | 14.0
5: O1-C2-O3-C4 -3°; C2-O3-C4-O5 69°; O3-C4-O5-H27 -73°; O1-C2-C6-C7 97°; C17-C18-C19-O20 -65°; hydrogen bond O5-H···O1 2.20 Å | 19.7

O=C(OCO)[C@@]1(C#Cc2ccccc2)C[C@@H]2C[C@H](CO)C[C@@H]2CN1:

1: O1-C2-O3-C4 -1°; C2-O3-C4-O5 67°; O3-C4-O5-H27 -74°; O1-C2-C6-C7 144°; C17-C18-C19-O20 176°; C2 on C6 equatorial; C7 on C6 axial; C17 on C16 axial; C21 on C22 equatorial; hydrogen bond O5-H···O1 2.21 Å | 0.0
2: O1-C2-O3-C4 -2°; C2-O3-C4-O5 68°; O3-C4-O5-H27 -75°; O1-C2-C6-C7 117°; C17-C18-C19-O20 61°; hydrogen bond O5-H···O1 2.22 Å | 2.9
3: O1-C2-O3-C4 -2°; C2-O3-C4-O5 68°; O3-C4-O5-H27 -74°; O1-C2-C6-C7 113°; C17-C18-C19-O20 -58°; hydrogen bond O5-H···O1 2.21 Å | 2.9
4: O1-C2-O3-C4 0°; C2-O3-C4-O5 -67°; O3-C4-O5-H27 73°; O1-C2-C6-C7 126°; C17-C18-C19-O20 63°; hydrogen bond O5-H···O1 2.21 Å; hydrogen bond N24-H···O1 2.11 Å | 5.9
5: O1-C2-O3-C4 -2°; C2-O3-C4-O5 68°; O3-C4-O5-H27 -73°; O1-C2-C6-C7 78°; C17-C18-C19-O20 64°; hydrogen bond O5-H···O1 2.20 Å | 9.1

O=C(OCO)[C@@]1(C#Cc2ccccc2)C[C@@H]2C[C@H](CO)C[C@H]2CN1:

1: O1-C2-O3-C4 -2°; C2-O3-C4-O5 68°; O3-C4-O5-H27 -74°; O1-C2-C6-C7 100°; C17-C18-C19-O20 178°; C2 on C6 axial; C7 on C6 equatorial; C17 on C16 equatorial; C21 on C22 equatorial; hydrogen bond O5-H···O1 2.21 Å | 0.0
2: O1-C2-O3-C4 -3°; C2-O3-C4-O5 68°; O3-C4-O5-H27 -74°; O1-C2-C6-C7 98°; C17-C18-C19-O20 -60°; C2 on C6 axial; C7 on C6 equatorial; C17 on C16 equatorial; C21 on C22 equatorial; hydrogen bond O5-H···O1 2.21 Å | 1.1
3: O1-C2-O3-C4 4°; C2-O3-C4-O5 -69°; O3-C4-O5-H27 74°; O1-C2-C6-C7 -95°; C17-C18-C19-O20 59°; C2 on C6 axial; C7 on C6 equatorial; C17 on C16 equatorial; C21 on C22 equatorial; hydrogen bond O5-H···O1 2.21 Å | 2.3
4: O1-C2-O3-C4 -1°; C2-O3-C4-O5 -68°; O3-C4-O5-H27 73°; O1-C2-C6-C7 98°; C17-C18-C19-O20 -59°; C2 on C6 axial; C7 on C6 equatorial; C17 on C16 equatorial; C21 on C22 equatorial; hydrogen bond O5-H···O1 2.23 Å | 2.7
5: O1-C2-O3-C4 0°; C2-O3-C4-O5 -68°; O3-C4-O5-H27 73°; O1-C2-C6-C7 119°; C17-C18-C19-O20 62°; C2 on C6 axial; C7 on C6 equatorial; C17 on C16 equatorial; C21 on C22 equatorial; hydrogen bond O5-H···O1 2.23 Å | 14.7

C=C(Cc1ccnnc1)[C@@](C)(CC#N)CS(C)(=O)=O:

1: C1-C2-C3-C4 -8°; C2-C3-C4-C5 101°; C1-C2-C10-C11 -121°; C2-C10-C12-C13 178°; C2-C10-C15-S16 -51° | 0.0
2: C1-C2-C3-C4 12°; C2-C3-C4-C5 84°; C1-C2-C10-C11 30°; C2-C10-C12-C13 177°; C2-C10-C15-S16 -58° | 3.8
3: C1-C2-C3-C4 11°; C2-C3-C4-C5 86°; C1-C2-C10-C11 32°; C2-C10-C12-C13 -63°; C2-C10-C15-S16 -57° | 7.8
4: C1-C2-C3-C4 97°; C2-C3-C4-C5 -49°; C1-C2-C10-C11 -4°; C2-C10-C12-C13 -55°; C2-C10-C15-S16 79° | 8.1
5: C1-C2-C3-C4 27°; C2-C3-C4-C5 63°; C1-C2-C10-C11 127°; C2-C10-C12-C13 54°; C2-C10-C15-S16 170° | 8.8

CCC(C)(C)c1ccnc(/C=C/c2cccc3cncnc23)n1:

1: C1-C2-C3-C4 62°; C2-C3-C6-C7 123°; N9-C10-C11-C12 -179°; C11-C12-C13-C14 14° | 0.0
2: C1-C2-C3-C4 -178°; C2-C3-C6-C7 -47°; N9-C10-C11-C12 -1°; C11-C12-C13-C14 -17° | 5.9
3: C1-C2-C3-C4 -60°; C2-C3-C6-C7 1°; N9-C10-C11-C12 -176°; C11-C12-C13-C14 22° | 6.2

Cc1ccc(CC(=S)OCCO)cc1:

1: C4-C5-C6-C7 95°; C5-C6-C7-S8 108°; C6-C7-O9-C10 164°; C7-O9-C10-C11 -82°; O9-C10-C11-O12 -60° | 0.0
2: C4-C5-C6-C7 92°; C5-C6-C7-S8 119°; C6-C7-O9-C10 172°; C7-O9-C10-C11 -165°; O9-C10-C11-O12 63° | 1.0
3: C4-C5-C6-C7 92°; C5-C6-C7-S8 113°; C6-C7-O9-C10 171°; C7-O9-C10-C11 -165°; O9-C10-C11-O12 63° | 1.0
4: C4-C5-C6-C7 88°; C5-C6-C7-S8 100°; C6-C7-O9-C10 176°; C7-O9-C10-C11 90°; O9-C10-C11-O12 63° | 8.4
5: C4-C5-C6-C7 -70°; C5-C6-C7-S8 -94°; C6-C7-O9-C10 -174°; C7-O9-C10-C11 -180°; O9-C10-C11-O12 -68° | 11.0